One bond to hydrogen stretched or pressed, calculated positions (Å) and forces (eV/Å, ±0.009). Atoms in the order of the SMILES, hydrogens last

molecule	bond	relaxed length (Å)	length (Å)	force on H, away from its neighbour (eV/Å)	energy above the relaxed shape (eV)
C=C[C@H]1O[C@@H]1SC	C2–H10	1.09	1.31	-4.14	0.55

C=C[C@H]1O[C@@H]1SC

{"atoms": ["C", "C", "C", "O", "C", "S", "C", "H", "H", "H", "H", "H", "H", "H", "H"],
 "positions": [[-1.1, -0.3, 3.04], [-0.7, -0.72, 1.84], [0.07, 0.13, 0.92], [1.12, -0.52, 0.17], [-0.02, -0.04, -0.53], [0.17, 1.38, -1.58], [0.95, 0.55, -2.98], [-0.87, 0.69, 3.39], [-1.68, -0.94, 3.69], [-0.97, -1.93, 1.43], [0.34, 1.11, 1.29], [-0.66, -0.82, -0.93], [0.28, -0.2, -3.4], [1.13, 1.31, -3.73], [1.89, 0.1, -2.68]],
 "forces": [[-0.06, -0.28, -0.09], [-0.81, -3.39, -1.08], [0.0, -0.24, -0.18], [-0.01, 0.04, 0.01], [0.02, -0.02, 0.01], [0.0, 0.02, -0.02], [-0.01, 0.0, -0.01], [0.03, 0.03, -0.03], [-0.01, 0.01, 0.01], [0.87, 3.83, 1.3], [-0.02, -0.01, 0.04], [0.0, 0.01, 0.01], [0.0, 0.01, 0.0], [0.0, -0.01, 0.01], [0.01, 0.0, 0.0]]}